Electron affinities of radicals (computed, isolated molecules, 298.15 K, ±2 kJ/mol):

radical: anion, electron affinity (kJ/mol)
[CH2]C(=O)c1cccc(CCOC)c1: [CH2-]C(=O)c1cccc(CCOC)c1, 203
C=CCC=C[C](C=O)C(C)=O: C=CCC=C[C-](C=O)C(C)=O, 262
[CH2]C(=O)C(C=O)C=CCC=C: C=CCC=CC(C=O)C([CH2-])=O, 233